**Computed reaction enthalpies from bond strengths (gas phase, 298.15 K, bond dissociation enthalpies in kcal/mol, machine-learned potential, ±0.5 kcal/mol)**

CCCC(=O)NCBr + O → OCBr + CCCC(N)=O
Broken: C-N in CCCC(=O)NCBr 95.6, O-H in O 118.6
Formed: C-O in OCBr 95.0, N-H in CCCC(N)=O 111.9
ΔH = 214.2 - 206.9 = 7.3 kcal/mol